Computed vibrations (gas phase, harmonic):

CC(O)(O)c1cccs1, C6H8O2S

Frequencies (harmonic, cm-1): 44, 136, 176, 259, 308, 322, 336, 366, 414, 475, 500, 557, 608, 627, 692, 716, 769, 854, 871, 912, 921, 967, 1040, 1062, 1097, 1125, 1163, 1201, 1264, 1341, 1385, 1405, 1431, 1479, 1490, 1506, 1578, 3047, 3133, 3155, 3215, 3228, 3253, 3807, 3822
Zero-point energy: 83.0 kcal/mol
Entropy at 298.15 K (vibrations below 60 cm^-1 counted as 60): 385.2 J/(mol K)
Rotational constants (GHz): 2.670, 1.098, 0.920

CCC(O)(O)CC(C)(C)C, C8H18O2

Frequencies (harmonic, cm-1): 59, 102, 126, 182, 228, 233, 245, 274, 290, 303, 315, 338, 354, 384, 386, 408, 422, 456, 485, 571, 594, 763, 799, 807, 887, 924, 948, 953, 963, 983, 1010, 1050, 1055, 1081, 1092, 1136, 1175, 1232, 1244, 1288, 1293, 1321, 1350, 1359, 1393, 1401, 1402, 1416, 1427, 1456, 1474, 1486, 1489, 1495, 1503, 1510, 1515, 1519, 1521, 1539, 3015, 3021, 3028, 3031, 3032, 3048, 3080, 3089, 3091, 3093, 3099, 3100, 3103, 3119, 3136, 3152, 3809, 3847
Zero-point energy: 160.0 kcal/mol
Entropy at 298.15 K (vibrations below 60 cm^-1 counted as 60): 444.1 J/(mol K)
Rotational constants (GHz): 1.989, 0.845, 0.786

CCC(O)(O)N(C)C, C5H13NO2

Frequencies (harmonic, cm-1): 77, 90, 198, 224, 227, 245, 268, 308, 315, 401, 405, 440, 482, 548, 554, 576, 759, 799, 925, 990, 1025, 1040, 1072, 1083, 1127, 1173, 1182, 1202, 1237, 1262, 1313, 1335, 1360, 1416, 1442, 1465, 1480, 1490, 1497, 1504, 1513, 1515, 1523, 1532, 2979, 2981, 3053, 3061, 3089, 3090, 3107, 3128, 3145, 3159, 3159, 3796, 3797
Zero-point energy: 117.5 kcal/mol
Entropy at 298.15 K (vibrations below 60 cm^-1 counted as 60): 396.2 J/(mol K)
Rotational constants (GHz): 2.878, 1.550, 1.464